Proton affinities (calculated, gas phase, 298.15 K, machine-learned potential, ±2 kJ/mol):

CC(=O)C1CCN=N1

| ion formed | atom | proton affinity (kJ/mol) |
| --- | --- | --- |
| CC(=[OH+])C1CCN=N1 | O | 826.2 |

C=CC(C)NC=CCO

| ion formed | atom | proton affinity (kJ/mol) |
| --- | --- | --- |
| C=CC(C)[NH2+]C=CCO | N | 956.1 |

CSc1ccc2nc(OC(C)=O)[nH]c2c1

| ion formed | atom | proton affinity (kJ/mol) |
| --- | --- | --- |
| CSc1ccc2[nH+]c(OC(C)=O)[nH]c2c1 | N | 963.4 |
| C[SH+]c1ccc2nc(OC(C)=O)[nH]c2c1 | S | 866.6 |

SC=Cc1ccccn1

| ion formed | atom | proton affinity (kJ/mol) |
| --- | --- | --- |
| SC=Cc1cccc[nH+]1 | N | 945.1 |

Cc1ccc(C2CSCS2)cc1

| ion formed | atom | proton affinity (kJ/mol) |
| --- | --- | --- |
| Cc1ccc(C2CSC[SH+]2)cc1 | S | 852.6 |
| Cc1ccc(C2C[SH+]CS2)cc1 | S | 841.5 |

C=CC1CCC(=O)C(F)C1

| ion formed | atom | proton affinity (kJ/mol) |
| --- | --- | --- |
| C=CC1CCC(=[OH+])C(F)C1 | O | 833.5 |

CC(=O)Oc1cccc(OCCO)c1

| ion formed | atom | proton affinity (kJ/mol) |
| --- | --- | --- |
| CC(=O)Oc1cccc(OCC[OH2+])c1 | O | 863.7 |
| CC(=[OH+])Oc1cccc(OCCO)c1 | O | 845.5 |
| CC(=O)Oc1cccc([OH+]CCO)c1 | O | 827.2 |
| CC(=O)[OH+]c1cccc(OCCO)c1 | O | 773.4 |

COC(=O)C1CC(C(C)C)C(=O)O1

| ion formed | atom | proton affinity (kJ/mol) |
| --- | --- | --- |
| COC(=O)C1CC(C(C)C)C(=[OH+])O1 | O | 858.4 |
| COC(=[OH+])C1CC(C(C)C)C(=O)O1 | O | 833.9 |
| COC(=O)C1CC(C(C)C)C(=O)[OH+]1 | O | 803.3 |
| C[OH+]C(=O)C1CC(C(C)C)C(=O)O1 | O | 756.2 |

CSCC(C)CC(C)(C)C

| ion formed | atom | proton affinity (kJ/mol) |
| --- | --- | --- |
| C[SH+]CC(C)CC(C)(C)C | S | 861.2 |

CC(C)c1cccc(NC(=O)CN)c1

| ion formed | atom | proton affinity (kJ/mol) |
| --- | --- | --- |
| CC(C)c1cccc(NC(=[OH+])CN)c1 | O | 921.5 |
| CC(C)c1cccc(NC(=O)C[NH3+])c1 | N | 920.2 |

C#CCCC(=C)O

| ion formed | atom | proton affinity (kJ/mol) |
| --- | --- | --- |
| C#CCCC(=C)[OH2+] | O | 794.9 |